## Calculated binding of pairs of molecules (isolated molecules, best geometry found, against the relaxed molecules far apart, machine-learned potential, ±0.4 kJ/mol)

pair                                            interaction energy (kJ/mol)
C[C@@H](N)Cl with ethylene (C=C)                -13
CBBr with toluene (Cc1ccccc1)                   -20
acetate (CC(=O)[O-]) with furan (c1ccoc1)       -47
hydrosulfide ([SH-]) with pyrrole (c1cc[nH]c1)  -87